Conformers of O=C(CB(O)O)[C@@H](O)[C@H]1CO1, computed (gas phase, atoms numbered as in the SMILES, hydrogens last, machine-learned potential, ±0.1 kcal/mol)

conformer: shape | energy above the lowest (kcal/mol)
1: O1-C2-C3-B4 4°; C2-C3-B4-O5 -3°; C3-B4-O5-H14 1°; C3-B4-O6-H15 179°; O1-C2-C7-O8 173°; hydrogen bond O5-H···O1 1.89 Å | 0.00
2: O1-C2-C3-B4 47°; C2-C3-B4-O5 152°; C3-B4-O5-H14 -2°; C3-B4-O6-H15 2°; O1-C2-C7-O8 163°; hydrogen bond O6-H···O1 1.97 Å | 2.75
3: O1-C2-C3-B4 -56°; C2-C3-B4-O5 35°; C3-B4-O5-H14 -2°; C3-B4-O6-H15 3°; O1-C2-C7-O8 142°; hydrogen bond O5-H···O1 2.04 Å | 4.77
4: O1-C2-C3-B4 -118°; C2-C3-B4-O5 20°; C3-B4-O5-H14 180°; C3-B4-O6-H15 -178°; O1-C2-C7-O8 -170° | 4.89